Conformers, calculated (gas phase, atoms numbered as in the SMILES, hydrogens last, ±0.4 kJ/mol)

C[Si](C)(C)[C@@]1(Cl)C[C@@H]1C(F)(F)CO[C@@H](C#N)C(N)=O

| conformer | shape | ΔE (kJ/mol) |
| --- | --- | --- |
| 1 | C1-Si2-C5-Cl6 61°; C7-C8-C9-F10 102°; C8-C9-C12-O13 -45°; C9-C12-O13-C14 -76°; C12-O13-C14-C15 107° | 0.00 |
| 2 | C1-Si2-C5-Cl6 -178°; C7-C8-C9-F10 99°; C8-C9-C12-O13 -52°; C9-C12-O13-C14 166°; C12-O13-C14-C15 63° | 1.38 |
| 3 | C1-Si2-C5-Cl6 57°; C7-C8-C9-F10 -11°; C8-C9-C12-O13 -33°; C9-C12-O13-C14 -165°; C12-O13-C14-C15 168° | 3.63 |
| 4 | C1-Si2-C5-Cl6 -180°; C7-C8-C9-F10 97°; C8-C9-C12-O13 -179°; C9-C12-O13-C14 88°; C12-O13-C14-C15 63° | 5.51 |

C[Si](C)(C)[C@@]1(Cl)C[C@@H]1C(F)(F)CO[C@H](C#N)C(N)=O

| conformer | shape | ΔE (kJ/mol) |
| --- | --- | --- |
| 1 | C1-Si2-C5-Cl6 -178°; C7-C8-C9-F10 99°; C8-C9-C12-O13 -43°; C9-C12-O13-C14 -81°; C12-O13-C14-C15 -86° | 0.00 |
| 2 | C1-Si2-C5-Cl6 60°; C7-C8-C9-F10 -17°; C8-C9-C12-O13 -51°; C9-C12-O13-C14 -167°; C12-O13-C14-C15 -158° | 1.17 |
| 3 | C1-Si2-C5-Cl6 60°; C7-C8-C9-F10 -35°; C8-C9-C12-O13 48°; C9-C12-O13-C14 155°; C12-O13-C14-C15 51° | 3.81 |
| 4 | C1-Si2-C5-Cl6 -59°; C7-C8-C9-F10 97°; C8-C9-C12-O13 -176°; C9-C12-O13-C14 -173°; C12-O13-C14-C15 -64° | 5.36 |
| 5 | C1-Si2-C5-Cl6 60°; C7-C8-C9-F10 -21°; C8-C9-C12-O13 59°; C9-C12-O13-C14 158°; C12-O13-C14-C15 51° | 8.27 |

C[Si](C)(C)[C@@]1(Cl)C[C@H]1C(F)(F)CO[C@H](C#N)C(N)=O

| conformer | shape | ΔE (kJ/mol) |
| --- | --- | --- |
| 1 | C1-Si2-C5-Cl6 179°; C7-C8-C9-F10 33°; C8-C9-C12-O13 -62°; C9-C12-O13-C14 166°; C12-O13-C14-C15 51° | 0.00 |
| 2 | C1-Si2-C5-Cl6 -58°; C7-C8-C9-F10 7°; C8-C9-C12-O13 -61°; C9-C12-O13-C14 179°; C12-O13-C14-C15 -69° | 1.67 |
| 3 | C1-Si2-C5-Cl6 62°; C7-C8-C9-F10 7°; C8-C9-C12-O13 -56°; C9-C12-O13-C14 -87°; C12-O13-C14-C15 -65° | 2.86 |
| 4 | C1-Si2-C5-Cl6 91°; C7-C8-C9-F10 150°; C8-C9-C12-O13 57°; C9-C12-O13-C14 -178°; C12-O13-C14-C15 -66° | 6.10 |